Bonds broken and formed, calculated (gas phase, 298.15 K, bond dissociation enthalpies in kJ/mol, ±2 kJ/mol)

NCC1CCCCC1C1CC1 + hydrogen bromide (Br) → NBr + CC1CCCCC1C1CC1; broken N-C in NCC1CCCCC1C1CC1 356.6, Br-H in hydrogen bromide (Br) 364.7; formed N-Br in NBr 217.8, C-H in CC1CCCCC1C1CC1 425.4; ΔH 721.3 - 643.2 = 78.1 kJ/mol

NCC1CCCCC1Cl + chlorine (ClCl) → NCCl + ClC1CCCCC1Cl; broken C-C in NCC1CCCCC1Cl 339.5, Cl-Cl in chlorine (ClCl) 242.0; formed C-Cl in NCCl 342.8, C-Cl in ClC1CCCCC1Cl 350.3; ΔH 581.5 - 693.1 = -111.6 kJ/mol

NCC1CCCCC1O + methane (C) → ethylamine (CCN) + cyclohexanol (OC1CCCCC1); broken C-C in NCC1CCCCC1O 357.0, C-H in methane (C) 438.0; formed C-C in ethylamine (CCN) 345.1, C-H in cyclohexanol (OC1CCCCC1) 417.3; ΔH 795.0 - 762.4 = 32.6 kJ/mol

O=C(O)C1CCCCC1Br + hydrogen sulfide (S) → O=C(O)C1CCCCC1S + hydrogen bromide (Br); broken C-Br in O=C(O)C1CCCCC1Br 301.0, S-H in hydrogen sulfide (S) 380.5; formed C-S in O=C(O)C1CCCCC1S 317.4, Br-H in hydrogen bromide (Br) 364.7; ΔH 681.5 - 682.1 = -0.6 kJ/mol

O=C(O)C1CCCCC1C(=O)O + hydrogen chloride (Cl) → O=C(O)Cl + carboxycyclohexane (O=C(O)C1CCCCC1); broken C-C in O=C(O)C1CCCCC1C(=O)O 390.1, Cl-H in hydrogen chloride (Cl) 431.1; formed C-Cl in O=C(O)Cl 352.0, C-H in carboxycyclohexane (O=C(O)C1CCCCC1) 417.4; ΔH 821.2 - 769.4 = 51.8 kJ/mol